Conformers (computed, gas phase, atoms numbered as in the SMILES, hydrogens last, from a machine-learned potential, ±0.004 eV)

CC(=O)CC[SiH3]:

{"conformer": "1", "shape": "C1-C2-C4-C5 -180°; C2-C4-C5-Si6 180°", "delta_e_ev": 0.000}
{"conformer": "2", "shape": "C1-C2-C4-C5 173°; C2-C4-C5-Si6 -76°", "delta_e_ev": 0.019}
{"conformer": "3", "shape": "C1-C2-C4-C5 84°; C2-C4-C5-Si6 179°", "delta_e_ev": 0.050}
{"conformer": "4", "shape": "C1-C2-C4-C5 74°; C2-C4-C5-Si6 58°", "delta_e_ev": 0.083}

CC(=O)CCc1ccc([N+](=O)[O-])cc1:

{"conformer": "1", "shape": "C1-C2-C4-C5 164°; C2-C4-C5-C6 -74°; C4-C5-C6-C7 95°; C8-C9-N10-O11 -2°", "delta_e_ev": 0.000}
{"conformer": "2", "shape": "C1-C2-C4-C5 -180°; C2-C4-C5-C6 -180°; C4-C5-C6-C7 89°; C8-C9-N10-O11 -180°", "delta_e_ev": 0.027}

CC(=O)CCc1ccncc1:

{"conformer": "1", "shape": "C1-C2-C4-C5 -161°; C2-C4-C5-C6 73°; C4-C5-C6-C7 84°", "delta_e_ev": 0.000}
{"conformer": "2", "shape": "C1-C2-C4-C5 180°; C2-C4-C5-C6 -180°; C4-C5-C6-C7 89°", "delta_e_ev": 0.017}
{"conformer": "3", "shape": "C1-C2-C4-C5 175°; C2-C4-C5-C6 180°; C4-C5-C6-C7 -92°", "delta_e_ev": 0.018}
{"conformer": "4", "shape": "C1-C2-C4-C5 118°; C2-C4-C5-C6 -62°; C4-C5-C6-C7 96°", "delta_e_ev": 0.023}